**Calculated proton affinities (gas phase, 298.15 K, ±1.9 kJ/mol)**

C1CN(C2CC2)CCN1

ion formed: atom, proton affinity (kJ/mol)
C1C[NH+](C2CC2)CCN1: N, 964.3
C1CN(C2CC2)CC[NH2+]1: N, 950.9

C#CCNC(N)=S

C#CCNC(N)=[SH+]: S, 913.2

CCC(O)CN(C)C

CCC(O)C[NH+](C)C: N, 975.4

N=CC(=O)O

[NH2+]=CC(=O)O: N, 846.0
N=CC(O)=[OH+]: O, 791.4
N=CC(=O)[OH2+]: O, 715.4

O=C1CCCC1CO

OCC1CCCC1=[OH+]: O, 869.5